Deprotonation enthalpies (computed, isolated molecules, 298.15 K, from a machine-learned potential, ±2 kJ/mol):

CC(=O)OCC(CCF)C(F)(F)F

ion formed	atom	deprotonation enthalpy (kJ/mol)
[CH2-]C(=O)OCC(CCF)C(F)(F)F	C	1506

NC(=O)C1CC(=O)N(N)C1

ion formed	atom	deprotonation enthalpy (kJ/mol)
[NH-]C(=O)C1CC(=O)N(N)C1	N	1462
NC(=O)C1[CH-]C(=O)N(N)C1	C	1501
NC(=O)[C-]1CC(=O)N(N)C1	C	1519
[NH-]N1CC(C(N)=O)CC1=O	N	1524

CCOC(O)C(F)CC(C)(F)ONc1nc2cncnc2s1

ion formed	atom	deprotonation enthalpy (kJ/mol)
CCOC(O)C(F)CC(C)(F)O[N-]c1nc2cncnc2s1	N	1332